Computed bonds broken and formed (gas phase, 298.15 K, bond dissociation enthalpies in kcal/mol, ±0.6 kcal/mol)

CC(C)(C)c1cccc(NC(=O)CCl)c1 + ClCl -> O=C(CCl)Nc1cccc(Cl)c1 + CC(C)(C)Cl; broken C-C in CC(C)(C)c1cccc(NC(=O)CCl)c1 98.8, Cl-Cl in ClCl 57.8; formed C-Cl in O=C(CCl)Nc1cccc(Cl)c1 96.6, C-Cl in CC(C)(C)Cl 85.4; ΔH 156.6 - 182.0 = -25.4 kcal/mol